**Enthalpies of isomers of C12H16O (calculated, isolated molecules, 298.15 K, ±0.6 kcal/mol)**

isomer: ΔH relative to the lowest isomer listed (kcal/mol)
- C=C(C)c1cccc(CCOC)c1: 28.7
- C=C(C)Cc1cccc(CCO)c1: 18.6
- CC(=O)c1cccc(CC(C)C)c1: 0.0